# Geometry of C[C@H]1CCN[C@@]1(C)C(F)(F)F, C7H12F3N (computed, gas phase, Å, at the energy minimum)

23
C[C@H]1CCN[C@@]1(C)C(F)(F)F C7H12F3N
C -0.3485 0.3496 1.7284
H 1.3789 0.3730 -2.1794
H 0.3632 2.3825 -1.0442
H 1.3903 -1.3900 -2.0872
H -1.3041 -1.6035 1.7233
H 1.4290 0.8981 0.6634
H 0.0569 2.9129 0.6065
F -1.1568 -1.7546 -1.8033
C -0.2945 -1.1871 1.7131
C -1.0298 -0.5423 -1.2359
H 0.1989 -2.4180 0.0990
H 0.1380 0.7672 2.6075
C -0.1382 2.1190 -0.1136
N 0.4400 -1.5157 0.4832
F -2.0975 -0.3832 -0.4395
H -1.2105 2.0948 -0.3002
C 1.4285 -0.4745 -1.4984
C 0.2987 -0.4353 -0.4787
H 2.3722 -0.4513 -0.9597
H -1.3804 0.6957 1.7260
F -1.1422 0.3555 -2.2227
H 0.2436 -1.5899 2.5697
C 0.3642 0.7972 0.4428

Rotational constants (GHz): 1.438, 1.100, 0.990